**Isomers (calculated, isolated molecules, 298.15 K, machine-learned potential, ±0.3 kcal/mol)**

**C10H11FO2S**

| isomer | enthalpy above the lowest of these (kcal/mol) |
| --- | --- |
| C[S@](=O)[C@@H](O)/C=C\c1ccc(F)cc1 | 3.1 |
| C[S@](=O)[C@H](O)/C=C\c1ccc(F)cc1 | 1.8 |
| C[S@](=O)[C@@H](O)/C=C/c1ccc(F)cc1 | 0.9 |
| C[S@](=O)[C@H](O)/C=C/c1ccc(F)cc1 | 0.0 |

**C3H8O2S**

| isomer | enthalpy above the lowest of these (kcal/mol) |
| --- | --- |
| CS[C@H](C)OO | 48.7 |
| COC[C@H](O)S | 3.7 |
| CSCOCO | 0.0 |

**C11H10F3NO2**

| isomer | enthalpy above the lowest of these (kcal/mol) |
| --- | --- |
| CO/C=N\C(=O)Cc1ccc(C(F)(F)F)cc1 | 4.5 |
| CO/C=N/C(=O)Cc1ccc(C(F)(F)F)cc1 | 0.0 |